**Isomers (calculated, gas phase, 298.15 K)**

**C8H9NO3 (±0.2 kcal/mol)**

isomer,enthalpy above the lowest of these (kcal/mol)
N#CC[C@H](C=O)/C=C/CC(=O)O,0.0
N#CC[C@H](C=O)/C=C\CC(=O)O,0.2

**C17H25F3NP (±0.9 kcal/mol)**

isomer,enthalpy above the lowest of these (kcal/mol)
FC(F)(F)C[P@](CCCC[C@H]1CCCCN1)c1ccccc1,6.1
CP(C)[C@H](CCC(F)(F)[C@H]1CCCC[C@H]1F)c1ccccn1,0.0

**C14H24O2 (±0.3 kcal/mol)**

isomer,enthalpy above the lowest of these (kcal/mol)
OCC[C@H]1CC[C@H]2CC[C@@H]3CCCO[C@]32C1,21.4
OCC[C@H]1CC[C@@H]2CC[C@H]3CCCO[C@@]32C1,18.8
OCC[C@H]1CC[C@H]2CC[C@@H]3CCCO[C@@]32C1,0.0
OCC[C@H]1CC[C@H]2CC[C@H]3CCCO[C@]23C1,0.8

**C13H11ClFN3O (±0.3 kcal/mol)**

isomer,enthalpy above the lowest of these (kcal/mol)
O=C(Nc1ncc(F)[nH]1)[C@H]1c2ccccc2C[C@H]1Cl,0.9
O=C(Nc1ncc(F)[nH]1)[C@H]1c2ccccc2C[C@@H]1Cl,0.0

**C9H14OS (±0.2 kcal/mol)**

isomer,enthalpy above the lowest of these (kcal/mol)
C=C/C=C(\SC)C(=O)C(C)C,0.0
C=C/C=C(/SC)C(=O)C(C)C,1.1

**C7H10O3 (±0.2 kcal/mol)**

isomer,enthalpy above the lowest of these (kcal/mol)
CC(=O)[C@H]1C[C@@H](C)OC1=O,0.5
CC(=O)[C@H]1C[C@H](C)OC1=O,0.0

**C13H11ClN4O3S (±0.3 kcal/mol)**

isomer,enthalpy above the lowest of these (kcal/mol)
O=C(Oc1ncccn1)[C@H]1CCC[C@]1(Cl)C(=O)c1ncsn1,2.9
O=C(Oc1ncccn1)[C@H]1CCC[C@@]1(Cl)C(=O)c1ncsn1,0.0

**C12H19N2P (±0.2 kcal/mol)**

isomer,enthalpy above the lowest of these (kcal/mol)
CP(C)[C@H]1[C@@H](C#N)C[C@H]2CCN[C@@]23C[C@@H]13,0.0
CP(C)[C@H]1[C@@H](C#N)C[C@H]2CCN[C@]23C[C@@H]13,26.8
CP(C)[C@H]1[C@H](C#N)C[C@@H]2CCN[C@@]23C[C@H]13,23.2